Computed electron affinities of radicals (isolated molecules, 298.15 K, ±2 kJ/mol)

| radical | anion | electron affinity (kJ/mol) |
| --- | --- | --- |
| CSCOC(=O)[CH]C(=O)OO | CSCOC(=O)[CH-]C(=O)OO | 329.5 |
| CSCOC(=O)CC(=O)O[O] | CSCOC(=O)CC(=O)O[O-] | 281.2 |
| CSCOC(=O)[CH]C(C)(C)C | CSCOC(=O)[CH-]C(C)(C)C | 198.3 |
| CSCOC(=O)[CH]C=O | CSCOC(=O)[CH-]C=O | 301.7 |
| CSCOC(=O)[CH]CN | CSCOC(=O)[CH-]CN | 205.7 |
| CSCOC(=O)CC[NH] | CSCOC(=O)CC[NH-] | 131.3 |
| CSCOC(=O)[CH]CO | CSCOC(=O)[CH-]CO | 209.2 |
| CSCOC(=O)CC[O] | CSCOC(=O)CC[O-] | 238.6 |
| CSCOC(=O)[CH]Cc1ccccc1 | CSCOC(=O)[CH-]Cc1ccccc1 | 195.3 |
| CSCOC(=O)[CH]N | CSCOC(=O)[CH-]N | 128.8 |
| CSCOC(=O)C[NH] | CSCOC(=O)C[NH-] | 129.0 |
| CSCOC(=O)[CH]N[N+](=O)[O-] | CSCOC(=O)[CH-]N[N+](=O)[O-] | 237.8 |
| CSCOC(=O)[CH]O | CSCOC(=O)[CH-]O | 147.4 |
| CSCOC(=O)C[O] | CSCOC(=O)C[O-] | 246.7 |
| CSCOC(=O)COP([O])(=O)O | CSCOC(=O)COP(=O)([O-])O | 446.3 |
| CS[CH]C(=O)OCSC | CS[CH-]C(=O)OCSC | 199.0 |